**Computed bond lengths and angles (isolated molecules, atoms numbered as in the SMILES, hydrogens last)**

CC(=O)N[C@@H]1COCC[C@H]1[N+](=O)[O-]

| bond | length (Å) |
| --- | --- |
| C1-C2 | 1.508 |
| C2=O3 | 1.220 |
| C2-N4 | 1.363 |
| N4-C5 | 1.451 |
| C5-C6 | 1.531 |
| C6-O7 | 1.413 |
| O7-C8 | 1.415 |
| C8-C9 | 1.520 |
| C9-C10 | 1.523 |
| C10-N11 | 1.504 |
| N11=O12 | 1.223 |
| N11-O13 | 1.220 |
| C10-C5 | 1.520 |
| C1-H14 | 1.086 |
| C1-H15 | 1.088 |
| C1-H16 | 1.087 |
| N4-H17 | 1.004 |
| C5-H18 | 1.088 |
| C6-H19 | 1.087 |
| C6-H20 | 1.092 |
| C8-H21 | 1.087 |
| C8-H22 | 1.096 |
| C9-H23 | 1.090 |
| C9-H24 | 1.092 |
| C10-H25 | 1.087 |

| angle | value (degrees) |
| --- | --- |
| C1-C2-O3 | 122.2 |
| C1-C2-N4 | 115.5 |
| O3-C2-N4 | 122.4 |
| C2-N4-C5 | 123.5 |
| N4-C5-C6 | 112.3 |
| N4-C5-C10 | 112.8 |
| C6-C5-C10 | 108.7 |
| C5-C6-O7 | 110.2 |
| C6-O7-C8 | 110.9 |
| O7-C8-C9 | 110.9 |
| C8-C9-C10 | 108.9 |
| C9-C10-N11 | 108.3 |
| C9-C10-C5 | 110.7 |
| N11-C10-C5 | 110.9 |

CC(=O)N[C@@H]1COCN[C@H]1S[C@H](N)c1onnc1S

| bond | length (Å) |
| --- | --- |
| C1-C2 | 1.506 |
| C2=O3 | 1.220 |
| C2-N4 | 1.366 |
| N4-C5 | 1.452 |
| C5-C6 | 1.532 |
| C6-O7 | 1.416 |
| O7-C8 | 1.415 |
| C8-N9 | 1.444 |
| N9-C10 | 1.463 |
| C10-S11 | 1.807 |
| S11-C12 | 1.845 |
| C12-N13 | 1.445 |
| C12-C14 | 1.492 |
| C14:O15 | 1.337 |
| O15:N16 | 1.428 |
| N16:N17 | 1.252 |
| N17:C18 | 1.380 |
| C18-S19 | 1.747 |
| C10-C5 | 1.537 |
| C18:C14 | 1.361 |
| C1-H20 | 1.088 |
| C1-H21 | 1.088 |
| C1-H22 | 1.087 |
| N4-H23 | 1.003 |
| C5-H24 | 1.093 |
| C6-H25 | 1.087 |
| C6-H26 | 1.093 |
| C8-H27 | 1.086 |
| C8-H28 | 1.095 |
| N9-H29 | 1.015 |
| C10-H30 | 1.091 |
| C12-H31 | 1.090 |
| N13-H32 | 1.017 |
| N13-H33 | 1.012 |
| S19-H34 | 1.339 |

| angle | value (degrees) |
| --- | --- |
| C1-C2-O3 | 121.9 |
| C1-C2-N4 | 115.7 |
| O3-C2-N4 | 122.4 |
| C2-N4-C5 | 123.2 |
| N4-C5-C6 | 111.1 |
| N4-C5-C10 | 113.0 |
| C6-C5-C10 | 109.0 |
| C5-C6-O7 | 110.5 |
| C6-O7-C8 | 110.1 |
| O7-C8-N9 | 113.2 |
| C8-N9-C10 | 110.7 |
| N9-C10-S11 | 111.1 |
| N9-C10-C5 | 112.1 |
| S11-C10-C5 | 109.7 |

CC(=O)N[C@@H]1CS[C@H](C#N)C1

| bond | length (Å) |
| --- | --- |
| C1-C2 | 1.504 |
| C2=O3 | 1.218 |
| C2-N4 | 1.367 |
| N4-C5 | 1.449 |
| C5-C6 | 1.519 |
| C6-S7 | 1.826 |
| S7-C8 | 1.837 |
| C8-C9 | 1.464 |
| C9#N10 | 1.157 |
| C8-C11 | 1.536 |
| C11-C5 | 1.528 |
| C1-H12 | 1.085 |
| C1-H13 | 1.088 |
| C1-H14 | 1.091 |
| N4-H15 | 1.007 |
| C5-H16 | 1.089 |
| C6-H17 | 1.087 |
| C6-H18 | 1.087 |
| C8-H19 | 1.087 |
| C11-H20 | 1.090 |
| C11-H21 | 1.088 |

| angle | value (degrees) |
| --- | --- |
| C1-C2-O3 | 123.6 |
| C1-C2-N4 | 115.1 |
| O3-C2-N4 | 121.3 |
| C2-N4-C5 | 120.1 |
| N4-C5-C6 | 109.6 |
| N4-C5-C11 | 112.0 |
| C6-C5-C11 | 105.1 |
| C5-C6-S7 | 105.8 |
| C6-S7-C8 | 93.7 |
| S7-C8-C9 | 110.3 |
| S7-C8-C11 | 106.1 |
| C9-C8-C11 | 112.1 |
| C8-C9-N10 | 179.3 |
| C8-C11-C5 | 106.6 |

CC(=O)N[C@@H]1CS[C@H](C(C)=O)C1

| bond | length (Å) |
| --- | --- |
| C1-C2 | 1.508 |
| C2=O3 | 1.222 |
| C2-N4 | 1.355 |
| N4-C5 | 1.445 |
| C5-C6 | 1.526 |
| C6-S7 | 1.819 |
| S7-C8 | 1.840 |
| C8-C9 | 1.519 |
| C9-C10 | 1.502 |
| C9=O11 | 1.215 |
| C8-C12 | 1.530 |
| C12-C5 | 1.525 |
| C1-H13 | 1.088 |
| C1-H14 | 1.087 |
| C1-H15 | 1.088 |
| N4-H16 | 1.008 |
| C5-H17 | 1.091 |
| C6-H18 | 1.086 |
| C6-H19 | 1.089 |
| C8-H20 | 1.090 |
| C10-H21 | 1.091 |
| C10-H22 | 1.085 |
| C10-H23 | 1.090 |
| C12-H24 | 1.089 |
| C12-H25 | 1.089 |

| angle | value (degrees) |
| --- | --- |
| C1-C2-O3 | 122.3 |
| C1-C2-N4 | 115.7 |
| O3-C2-N4 | 122.1 |
| C2-N4-C5 | 120.8 |
| N4-C5-C6 | 112.3 |
| N4-C5-C12 | 110.6 |
| C6-C5-C12 | 105.7 |
| C5-C6-S7 | 106.5 |
| C6-S7-C8 | 94.0 |
| S7-C8-C9 | 106.8 |
| S7-C8-C12 | 106.6 |
| C9-C8-C12 | 115.0 |
| C8-C9-C10 | 116.0 |
| C8-C9-O11 | 122.1 |

CC(=O)N[C@@H]1CS[C@@H](O)C1

| bond | length (Å) |
| --- | --- |
| C1-C2 | 1.509 |
| C2=O3 | 1.218 |
| C2-N4 | 1.361 |
| N4-C5 | 1.446 |
| C5-C6 | 1.531 |
| C6-S7 | 1.822 |
| S7-C8 | 1.821 |
| C8-O9 | 1.415 |
| C8-C10 | 1.515 |
| C10-C5 | 1.521 |
| C1-H11 | 1.089 |
| C1-H12 | 1.088 |
| C1-H13 | 1.086 |
| N4-H14 | 1.004 |
| C5-H15 | 1.089 |
| C6-H16 | 1.086 |
| C6-H17 | 1.089 |
| C8-H18 | 1.090 |
| O9-H19 | 0.960 |
| C10-H20 | 1.093 |
| C10-H21 | 1.089 |

| angle | value (degrees) |
| --- | --- |
| C1-C2-O3 | 122.4 |
| C1-C2-N4 | 115.8 |
| O3-C2-N4 | 121.8 |
| C2-N4-C5 | 121.2 |
| N4-C5-C6 | 113.0 |
| N4-C5-C10 | 111.6 |
| C6-C5-C10 | 106.4 |
| C5-C6-S7 | 106.0 |
| C6-S7-C8 | 94.2 |
| S7-C8-O9 | 113.0 |
| S7-C8-C10 | 105.5 |
| O9-C8-C10 | 107.5 |
| C8-C10-C5 | 105.6 |

CC(=O)NC1CSC1

| bond | length (Å) |
| --- | --- |
| C1-C2 | 1.509 |
| C2=O3 | 1.218 |
| C2-N4 | 1.363 |
| N4-C5 | 1.445 |
| C5-C6 | 1.536 |
| C6-S7 | 1.835 |
| S7-C8 | 1.835 |
| C8-C5 | 1.536 |
| C1-H9 | 1.089 |
| C1-H10 | 1.085 |
| C1-H11 | 1.088 |
| N4-H12 | 1.003 |
| C5-H13 | 1.088 |
| C6-H14 | 1.085 |
| C6-H15 | 1.086 |
| C8-H16 | 1.086 |
| C8-H17 | 1.085 |

| angle | value (degrees) |
| --- | --- |
| C1-C2-O3 | 122.2 |
| C1-C2-N4 | 115.3 |
| O3-C2-N4 | 122.5 |
| C2-N4-C5 | 123.7 |
| N4-C5-C6 | 118.2 |
| N4-C5-C8 | 118.2 |
| C6-C5-C8 | 95.9 |
| C5-C6-S7 | 89.6 |
| C6-S7-C8 | 76.8 |
| S7-C8-C5 | 89.6 |